**Bond strengths of CCc1ccc(CC)nn1, computed (isolated molecules, 298.15 K, machine-learned potential, ±0.5 kcal/mol)**

| bond | radicals formed | bond dissociation enthalpy (kcal/mol) |
| --- | --- | --- |
| C-C | methyl radical ([CH3]) + [CH2]c1ccc(CC)nn1 | 79.6 |
| C-H | C[CH]c1ccc(CC)nn1 + hydrogen atom ([H]) | 88.3 |
| C-C | ethyl radical ([CH2]C) + CCc1cc[c]nn1 | 100.5 |
| C-H | [CH2]Cc1ccc(CC)nn1 + hydrogen atom ([H]) | 101.7 |
| C-H | CCc1[c]cc(CC)nn1 + hydrogen atom ([H]) | 110.4 |